Computed bond strengths (gas phase, 298.15 K, some bonds left out, ±0.7 kcal/mol)

CC(C(=O)Nc1ccc(C=NO)cc1)n1cnc2ccccc21:

bond: radicals formed | bond dissociation enthalpy (kcal/mol)
N-O: CC(C(=O)Nc1ccc(C=[N])cc1)n1cnc2ccccc21 + [OH] | 62.8
C-C: C[CH]n1cnc2ccccc21 + O=[C]Nc1ccc(C=NO)cc1 | 80.7
C-C: [CH3] + O=C([CH]n1cnc2ccccc21)Nc1ccc(C=NO)cc1 | 80.8
O-H: CC(C(=O)Nc1ccc(C=N[O])cc1)n1cnc2ccccc21 + [H] | 83.1
C-N: CC([C]=O)n1cnc2ccccc21 + [NH]c1ccc(C=NO)cc1 | 85.6
C-H: C[C](C(=O)Nc1ccc(C=NO)cc1)n1cnc2ccccc21 + [H] | 89.3
N-H: CC(C(=O)[N]c1ccc(C=NO)cc1)n1cnc2ccccc21 + [H] | 97.8
C-H: [CH2]C(C(=O)Nc1ccc(C=NO)cc1)n1cnc2ccccc21 + [H] | 102.3
C-N: CC(C([NH])=O)n1cnc2ccccc21 + ON=Cc1cc[c]cc1 | 113.1
C-H: CC(C(=O)Nc1ccc(C=NO)cc1)n1cnc2c[c]ccc21 + [H] | 113.2
C-C: CC(C(=O)Nc1cc[c]cc1)n1cnc2ccccc21 + [CH]=NO | 113.2
C-H: CC(C(=O)Nc1c[c]c(C=NO)cc1)n1cnc2ccccc21 + [H] | 113.2
C-H: CC(C(=O)Nc1ccc(C=NO)cc1)n1cnc2cc[c]cc21 + [H] | 113.3
C-H: CC(C(=O)Nc1ccc(C=NO)cc1)n1cnc2ccc[c]c21 + [H] | 113.4
C-H: CC(C(=O)Nc1[c]cc(C=NO)cc1)n1cnc2ccccc21 + [H] | 113.6
C-H: CC(C(=O)Nc1ccc(C=NO)cc1)n1cnc2[c]cccc21 + [H] | 114.6
C-H: CC(C(=O)Nc1ccc(C=NO)cc1)n1[c]nc2ccccc21 + [H] | 115.3

CC(C)(C#Cc1cccc2ccccc12)n1nccn1:

C-C: [CH3] + C[C](C#Cc1cccc2ccccc12)n1nccn1 | 69.6
C-H: [CH2]C(C)(C#Cc1cccc2ccccc12)n1nccn1 + [H] | 104.2
C-C: C[C](C)n1nccn1 + [C]#Cc1cccc2ccccc12 | 109.2
C-H: CC(C)(C#Cc1cccc2cc[c]cc12)n1nccn1 + [H] | 112.6
C-H: CC(C)(C#Cc1cccc2c[c]ccc12)n1nccn1 + [H] | 112.7
C-H: CC(C)(C#Cc1c[c]cc2ccccc12)n1nccn1 + [H] | 112.9
C-H: CC(C)(C#Cc1cccc2[c]cccc12)n1nccn1 + [H] | 113.1
C-H: CC(C)(C#Cc1cc[c]c2ccccc12)n1nccn1 + [H] | 113.2
C-H: CC(C)(C#Cc1[c]ccc2ccccc12)n1nccn1 + [H] | 113.7
C-H: CC(C)(C#Cc1cccc2ccc[c]c12)n1nccn1 + [H] | 114.2
C-H: CC(C)(C#Cc1cccc2ccccc12)n1n[c]cn1 + [H] | 119.5
C-C: [C]#CC(C)(C)n1nccn1 + [c]1cccc2ccccc12 | 142.1

CC(C)(C(=O)Oc1ccccc1)C1CCCCC1NN:

N-N: CC(C)(C(=O)Oc1ccccc1)C1CCCCC1[NH] + [NH2] | 65.3
C-N: CC(C)(C(=O)Oc1ccccc1)C1[CH]CCCC1 + [NH]N | 68.3
C-O: CC(C)([C]=O)C1CCCCC1NN + [O]c1ccccc1 | 76.1
C-C: C[C](C)C(=O)Oc1ccccc1 + NNC1[CH]CCCC1 | 78.4
C-C: [CH3] + C[C](C(=O)Oc1ccccc1)C1CCCCC1NN | 79.0
N-H: CC(C)(C(=O)Oc1ccccc1)C1CCCCC1[N]N + [H] | 79.9
N-H: CC(C)(C(=O)Oc1ccccc1)C1CCCCC1N[NH] + [H] | 80.8
C-H: CC(C)(C(=O)Oc1ccccc1)C1CCCC[C]1NN + [H] | 94.2
C-H: CC(C)([C]1CCCCC1NN)C(=O)Oc1ccccc1 + [H] | 98.1
C-H: CC(C)(C(=O)Oc1ccccc1)C1[CH]CCCC1NN + [H] | 98.7
C-H: CC(C)(C(=O)Oc1ccccc1)C1CC[CH]CC1NN + [H] | 99.0
C-H: CC(C)(C(=O)Oc1ccccc1)C1C[CH]CCC1NN + [H] | 99.1
C-O: CC(C)(C([O])=O)C1CCCCC1NN + [c]1ccccc1 | 99.2
C-H: CC(C)(C(=O)Oc1ccccc1)C1CCC[CH]C1NN + [H] | 99.8
C-H: [CH2]C(C)(C(=O)Oc1ccccc1)C1CCCCC1NN + [H] | 101.4
C-H: CC(C)(C(=O)Oc1c[c]ccc1)C1CCCCC1NN + [H] | 112.6
C-H: CC(C)(C(=O)Oc1cc[c]cc1)C1CCCCC1NN + [H] | 113.3
C-H: CC(C)(C(=O)Oc1[c]cccc1)C1CCCCC1NN + [H] | 113.7